Calculated deprotonation enthalpies (gas phase, 298.15 K, machine-learned potential, ±1.8 kJ/mol)

C1CCNCNC1:

ion formed: atom, deprotonation enthalpy (kJ/mol)
C1CCNC[N-]C1: N, 1615

C1CCNOCC1:

C1CC[N-]OCC1: N, 1618

C1CCOC(OC2CCNC2)CC1:

C1CCOC(OC2CC[N-]C2)CC1: N, 1624